Reaction thermochemistry, calculated (isolated molecules, 298.15 K, ±0.6 kcal/mol)

| reaction | type | ΔH (kcal/mol) | ΔG (kcal/mol) | log10 K |
| --- | --- | --- | --- | --- |
| CN(C)c1nc[nH]n1 + O[N+](=O)[O-] -> CN(C)c1n[nH]c([N+](=O)[O-])n1 + O | nitration of the aromatic ring with nitric acid | -23.6 | -22.5 | 16.5 |
| CN(C)c1nc[nH]n1 + ClCl -> CN(C)c1n[nH]c(Cl)n1 + Cl | chlorination of the aromatic ring | -26.9 | -26.5 | 19.4 |
| CN(C)c1nc[nH]n1 + ClCl -> CN(CCl)c1nc[nH]n1 + Cl | chlorination of a saturated carbon | -33.1 | -32.5 | 23.8 |
| CSCCCOC(C)=O + O -> CC(=O)O + CSCCCO | hydrolysis of the C(=O)-O bond | 3.3 | 2.0 | -1.5 |
| CSCCCOC(C)=O + C -> CCCSC + COC(C)=O | exchange of groups with methane | 5.6 | 2.5 | -1.8 |
| CSCCCOC(C)=O + ClCl -> CSCCCOC(=O)CCl + Cl | chlorination of a saturated carbon | -22.4 | -21.9 | 16.1 |
| CSCCCOC(C)=O + ClCl -> CSC(Cl)CCOC(C)=O + Cl | chlorination of a saturated carbon | -30.2 | -29.9 | 21.9 |